Computed conformers (isolated molecules, atoms numbered as in the SMILES, hydrogens last, ±0.004 eV)

**Oc1nc(CN[C@@H]2CN[C@H]3NCCC[C@@H]3C2)ns1**

conformer  shape                                                                                                                                                                                   relative energy (eV)
1          H19-O1-C2-N3 0°; N3-C4-C5-N6 59°; C4-C5-N6-C7 55°; C5-N6-C7-C8 -176°; N6 on C7 equatorial; N11 on C10 equatorial; C14 on C15 equatorial; N9 on C10 equatorial; C16 on C15 equatorial    0.000
2          H19-O1-C2-N3 0°; N3-C4-C5-N6 161°; C4-C5-N6-C7 158°; C5-N6-C7-C8 -172°; N6 on C7 equatorial; N11 on C10 equatorial; C14 on C15 equatorial; N9 on C10 equatorial; C16 on C15 equatorial  0.044
3          H19-O1-C2-N3 0°; N3-C4-C5-N6 -161°; C4-C5-N6-C7 87°; C5-N6-C7-C8 -59°; N6 on C7 equatorial; N11 on C10 equatorial; C14 on C15 equatorial; N9 on C10 equatorial; C16 on C15 equatorial   0.063
4          H19-O1-C2-N3 0°; N3-C4-C5-N6 -51°; C4-C5-N6-C7 176°; C5-N6-C7-C8 -65°; N6 on C7 equatorial; N11 on C10 equatorial; C14 on C15 equatorial; N9 on C10 equatorial; C16 on C15 equatorial   0.083
5          H19-O1-C2-N3 1°; N3-C4-C5-N6 -52°; C4-C5-N6-C7 -89°; C5-N6-C7-C8 -171°; N6 on C7 equatorial; N11 on C10 equatorial; C14 on C15 equatorial; N9 on C10 equatorial; C16 on C15 equatorial  0.118

**Oc1nc(CN[C@@H]2CN[C@H]3NCCC[C@H]3C2)ns1**

conformer  shape                                                                                                                                                                           relative energy (eV)
1          H19-O1-C2-N3 -1°; N3-C4-C5-N6 102°; C4-C5-N6-C7 180°; C5-N6-C7-C8 -66°; N6 on C7 equatorial; N11 on C10 equatorial; C14 on C15 axial; N9 on C10 axial; C16 on C15 equatorial    0.000
2          H19-O1-C2-N3 179°; N3-C4-C5-N6 59°; C4-C5-N6-C7 52°; C5-N6-C7-C8 -176°; N6 on C7 equatorial; N11 on C10 equatorial; C14 on C15 axial; N9 on C10 axial; C16 on C15 equatorial    0.032
3          H19-O1-C2-N3 -1°; N3-C4-C5-N6 88°; C4-C5-N6-C7 -172°; C5-N6-C7-C8 78°; N6 on C7 equatorial; N11 on C10 equatorial; C14 on C15 axial; N9 on C10 axial; C16 on C15 equatorial     0.069
4          H19-O1-C2-N3 179°; N3-C4-C5-N6 161°; C4-C5-N6-C7 167°; C5-N6-C7-C8 -70°; N6 on C7 equatorial; N11 on C10 equatorial; C14 on C15 axial; N9 on C10 axial; C16 on C15 equatorial   0.125
5          H19-O1-C2-N3 -179°; N3-C4-C5-N6 -69°; C4-C5-N6-C7 -64°; C5-N6-C7-C8 -58°; N6 on C7 equatorial; N11 on C10 equatorial; C14 on C15 axial; N9 on C10 axial; C16 on C15 equatorial  0.156

**Oc1nc(CS[C@@H]2CO[C@H](F)C2)nnc1C(F)(F)F**

conformer  shape                                                                                         relative energy (eV)
1          H20-O1-C2-N3 1°; N3-C4-C5-S6 -85°; C4-C5-S6-C7 -69°; C5-S6-C7-C8 -59°; N14-C15-C16-F17 -1°    0.000
2          H20-O1-C2-N3 1°; N3-C4-C5-S6 -80°; C4-C5-S6-C7 -65°; C5-S6-C7-C8 -62°; N14-C15-C16-F17 -121°  0.000
3          H20-O1-C2-N3 1°; N3-C4-C5-S6 -77°; C4-C5-S6-C7 -63°; C5-S6-C7-C8 -159°; N14-C15-C16-F17 120°  0.002
4          H20-O1-C2-N3 -1°; N3-C4-C5-S6 86°; C4-C5-S6-C7 74°; C5-S6-C7-C8 -172°; N14-C15-C16-F17 1°     0.011
5          H20-O1-C2-N3 -1°; N3-C4-C5-S6 85°; C4-C5-S6-C7 114°; C5-S6-C7-C8 70°; N14-C15-C16-F17 -1°     0.047